Bonds broken and formed (computed, isolated molecules, 298.15 K, bond dissociation enthalpies in kcal/mol, from a machine-learned potential, ±0.6 kcal/mol):

O=[N+]([O-])c1ccc2nc(C3CC3)[nH]c2c1 + N → Nc1ccc2nc(C3CC3)[nH]c2c1 + O=[NH+][O-]: ΔH 9.3 kcal/mol
  broken: C-N in O=[N+]([O-])c1ccc2nc(C3CC3)[nH]c2c1 75.5, N-H in N 107.2
  formed: C-N in Nc1ccc2nc(C3CC3)[nH]c2c1 103.0, N-H in O=[NH+][O-] 70.4